Calculated conformers (gas phase, atoms numbered as in the SMILES, hydrogens last, from a machine-learned potential, ±0.1 kcal/mol)

ClCc1ccc(Br)c2nnc(Cc3ncc4c(n3)CCCC4)nc12

| conformer | shape | energy above the lowest (kcal/mol) |
| --- | --- | --- |
| 1 | Cl1-C2-C3-C4 98°; N10-C11-C12-C13 -154°; C11-C12-C13-N14 -114° | 0.00 |
| 2 | Cl1-C2-C3-C4 -99°; N10-C11-C12-C13 157°; C11-C12-C13-N14 -74° | 0.64 |
| 3 | Cl1-C2-C3-C4 -99°; N10-C11-C12-C13 165°; C11-C12-C13-N14 -81° | 0.69 |
| 4 | Cl1-C2-C3-C4 93°; N10-C11-C12-C13 62°; C11-C12-C13-N14 -149° | 0.91 |
| 5 | Cl1-C2-C3-C4 -3°; N10-C11-C12-C13 91°; C11-C12-C13-N14 -3° | 1.11 |

C=C(C)C/C(O)=C/CC(C)=O

| conformer | shape | energy above the lowest (kcal/mol) |
| --- | --- | --- |
| 1 | C1-C2-C4-C5 -106°; C2-C4-C5-O6 -162°; C4-C5-O6-H19 -160°; C5-C7-C8-C9 -68°; C7-C8-C9-C10 -95°; hydrogen bond O6-H···O11 1.86 Å | 0.00 |
| 2 | C1-C2-C4-C5 -125°; C2-C4-C5-O6 61°; C4-C5-O6-H19 -160°; C5-C7-C8-C9 -69°; C7-C8-C9-C10 -97°; hydrogen bond O6-H···O11 1.86 Å | 0.06 |
| 3 | C1-C2-C4-C5 -122°; C2-C4-C5-O6 -85°; C4-C5-O6-H19 161°; C5-C7-C8-C9 67°; C7-C8-C9-C10 94°; hydrogen bond O6-H···O11 1.86 Å | 0.38 |
| 4 | C1-C2-C4-C5 -114°; C2-C4-C5-O6 -76°; C4-C5-O6-H19 -162°; C5-C7-C8-C9 -68°; C7-C8-C9-C10 -97°; hydrogen bond O6-H···O11 1.84 Å | 0.70 |
| 5 | C1-C2-C4-C5 -5°; C2-C4-C5-O6 -72°; C4-C5-O6-H19 -162°; C5-C7-C8-C9 -68°; C7-C8-C9-C10 -96°; hydrogen bond O6-H···O11 1.86 Å | 0.87 |

C=C(C)C/C(O)=C\CC(C)=O

| conformer | shape | energy above the lowest (kcal/mol) |
| --- | --- | --- |
| 1 | C1-C2-C4-C5 109°; C2-C4-C5-O6 -53°; C4-C5-O6-H19 16°; C5-C7-C8-C9 -79°; C7-C8-C9-C10 -72° | 0.00 |
| 2 | C1-C2-C4-C5 109°; C2-C4-C5-O6 -52°; C4-C5-O6-H19 14°; C5-C7-C8-C9 -80°; C7-C8-C9-C10 -74° | 0.01 |
| 3 | C1-C2-C4-C5 -107°; C2-C4-C5-O6 52°; C4-C5-O6-H19 -15°; C5-C7-C8-C9 -74°; C7-C8-C9-C10 -71° | 0.88 |
| 4 | C1-C2-C4-C5 -129°; C2-C4-C5-O6 -108°; C4-C5-O6-H19 176°; C5-C7-C8-C9 -96°; C7-C8-C9-C10 170° | 1.45 |
| 5 | C1-C2-C4-C5 105°; C2-C4-C5-O6 -52°; C4-C5-O6-H19 17°; C5-C7-C8-C9 -88°; C7-C8-C9-C10 -160° | 1.46 |

O=C(O)CC1=C[C@H]1OC(F)(F)F

| conformer | shape | energy above the lowest (kcal/mol) |
| --- | --- | --- |
| 1 | O1-C2-O3-H13 0°; O1-C2-C4-C5 1°; C2-C4-C5-C6 3°; C6-C7-O8-C9 146°; C7-O8-C9-F10 59° | 0.00 |
| 2 | O1-C2-O3-H13 0°; O1-C2-C4-C5 -7°; C2-C4-C5-C6 131°; C6-C7-O8-C9 146°; C7-O8-C9-F10 61° | 0.15 |
| 3 | O1-C2-O3-H13 0°; O1-C2-C4-C5 2°; C2-C4-C5-C6 3°; C6-C7-O8-C9 -83°; C7-O8-C9-F10 63° | 0.68 |
| 4 | O1-C2-O3-H13 0°; O1-C2-C4-C5 -6°; C2-C4-C5-C6 124°; C6-C7-O8-C9 -82°; C7-O8-C9-F10 -177° | 0.89 |
| 5 | O1-C2-O3-H13 -1°; O1-C2-C4-C5 -147°; C2-C4-C5-C6 121°; C6-C7-O8-C9 144°; C7-O8-C9-F10 178° | 0.98 |